Relaxed molecules, calculated positions (Å). Atoms in no particular order

atom x y z
H1 -0.842 2.242 -3.795
C2 -0.041 -0.031 1.806
H3 -0.497 2.001 -0.476
O4 -0.043 -1.510 3.672
C5 0.677 0.014 -1.801
H6 0.822 -1.988 1.879
O7 0.240 0.275 0.491
H8 0.723 -0.729 -2.591
O9 -0.695 2.192 -1.397
O10 -0.234 0.887 2.548
C11 -0.050 -1.467 2.273
H12 -0.274 -0.628 3.985
H13 -0.931 -1.955 1.854
C14 0.198 -0.645 -0.557
H15 1.689 0.385 -1.612
B16 -0.180 1.279 -2.257
O17 -0.203 -1.761 -0.427
O18 -0.356 1.439 -3.591

SMILES: O=C(CO)OC(=O)CB(O)O

---

atom x y z
O1 0.741 0.922 1.477
O2 -0.894 -0.216 -0.143
H3 -0.962 -2.800 -2.538
S4 1.249 -2.293 -1.724
C5 -0.510 2.409 2.753
O6 -0.133 2.711 0.382
H7 -0.934 -2.673 -0.760
H8 -0.245 -4.098 -1.566
C9 0.024 2.098 1.390
H10 0.060 -0.392 -2.614
C11 0.801 -0.546 -1.832
O12 1.223 0.543 0.185
C13 -0.395 -3.024 -1.636
H14 -0.718 3.472 2.809
H15 1.712 -0.004 -2.074
H16 -1.436 1.853 2.889
C17 0.227 -0.071 -0.529
H18 0.189 2.110 3.529

SMILES: CSCC(=O)OOC(C)=O